A distorted molecule: calculated positions (Å) and forces (kJ/mol/Å, ±0.9); atoms in the order of the SMILES, hydrogens last

Nc1ccc([C@@H]2CC[C@H]([SiH3])C2=O)cc1:

Energy above the relaxed shape: 92.6 kJ/mol

N1: at (-0.395, 1.233, 4.702); force (1.1, 1.0, 2.2)
C2: at (-0.472, 1.011, 3.324); force (-1.1, -0.6, -1.8)
C3: at (-1.603, 1.389, 2.602); force (1.8, -0.4, -1.4)
C4: at (-1.694, 1.110, 1.243); force (0.0, -0.9, 2.3)
C5: at (-0.674, 0.446, 0.569); force (1.6, 1.5, 1.3)
C6: at (-0.782, 0.129, -0.892); force (-0.4, -0.4, 1.0)
C7: at (-0.844, -1.356, -1.264); force (-28.3, 16.2, -23.3)
C8: at (-0.445, -1.388, -2.744); force (-250.9, 101.8, -180.4)
C9: at (0.678, -0.343, -2.843); force (-27.7, 4.5, -13.3)
Si10: at (2.394, -1.065, -2.542); force (4.0, -6.8, -2.1)
C11: at (0.371, 0.663, -1.750); force (-4.8, -2.1, 1.1)
O12: at (0.944, 1.711, -1.580); force (1.6, 0.7, -0.6)
C13: at (0.455, 0.073, 1.300); force (-1.0, -1.1, -0.1)
C14: at (0.558, 0.346, 2.654); force (-1.6, 0.7, 0.9)
H15: at (-0.952, 2.008, 5.024); force (1.1, -1.0, -0.6)
H16: at (0.545, 1.292, 5.055); force (-1.9, 0.3, -0.6)
H17: at (-2.413, 1.901, 3.104); force (0.6, 0.0, -0.3)
H18: at (-2.578, 1.419, 0.700); force (-0.8, 0.4, -0.7)
H19: at (-1.675, 0.621, -1.298); force (1.1, -2.4, -0.5)
H20: at (-1.824, -1.791, -1.079); force (2.3, -0.5, 1.2)
H21: at (-0.117, -1.909, -0.665); force (6.8, -3.2, -4.0)
H22: at (-0.144, -2.382, -3.073); force (-25.5, 9.7, -19.3)
H23: at (-1.547, -0.993, -3.547); force (321.1, -118.4, 235.5)
H24: at (0.729, 0.173, -3.803); force (2.6, -1.4, 1.7)
H25: at (3.425, -0.026, -2.693); force (-2.0, 0.6, 0.1)
H26: at (2.621, -2.153, -3.516); force (-0.3, 1.6, 1.3)
H27: at (2.465, -1.634, -1.180); force (-0.5, -0.3, 0.6)
H28: at (1.274, -0.435, 0.805); force (0.4, 0.4, -0.3)
H29: at (1.442, 0.043, 3.201); force (0.8, 0.3, 0.3)